Electron affinities of radicals (computed, gas phase, 298.15 K, ±0.5 kcal/mol)

radical	anion	electron affinity (kcal/mol)
[CH2]C(=O)C=COCC(=C)P(C)C	C=C(COC=CC([CH2-])=O)P(C)C	46.6
COC(=O)c1cscc1C[O]	COC(=O)c1cscc1C[O-]	50.6